# Electron affinities of radicals (computed, isolated molecules, 298.15 K, from a machine-learned potential, ±2 kJ/mol)

| radical | anion | electron affinity (kJ/mol) |
| --- | --- | --- |
| CN(C)[C](N)C(=O)NCC=O | CN(C)[C-](N)C(=O)NCC=O | 116.8 |
| [NH]Cc1cccc(C(=O)CC2CC2)c1 | [NH-]Cc1cccc(C(=O)CC2CC2)c1 | 123.5 |
| COC(=O)c1cc(Br)cc(C[NH])n1 | COC(=O)c1cc(Br)cc(C[NH-])n1 | 145.0 |
| CN(C)C(N)C(=O)N[CH]C=O | CN(C)C(N)C(=O)N[CH-]C=O | 184.0 |
| NCc1cccc(C(=O)[CH]C2CC2)c1 | NCc1cccc(C(=O)[CH-]C2CC2)c1 | 187.5 |
| CS(=O)(=O)CC([NH])O | CS(=O)(=O)CC([NH-])O | 197.1 |
| C1Cc2nsnc2[N]1 | C1Cc2nsnc2[N-]1 | 197.6 |
| N#Cc1ccc(C=NOC(=O)[CH]C2CC2)cc1 | N#Cc1ccc(C=NOC(=O)[CH-]C2CC2)cc1 | 204.8 |
| CS(=O)(=O)[CH]C(N)O | CS(=O)(=O)[CH-]C(N)O | 237.0 |
| [CH2]S(=O)(=O)CC(N)O | [CH2-]S(=O)(=O)CC(N)O | 256.8 |
| NS(=O)(=O)C1CCCCC1[S] | NS(=O)(=O)C1CCCCC1[S-] | 289.5 |
| CS(=O)(=O)CC(N)[O] | CS(=O)(=O)CC(N)[O-] | 291.2 |
| [C]#CC1CCCCC1OC | [C-]#CC1CCCCC1OC | 292.9 |
| CN(C)C(N)C(=O)[N]CC=O | CN(C)C(N)C(=O)[N-]CC=O | 322.5 |
| [NH]S(=O)(=O)C1CCCCC1S | [NH-]S(=O)(=O)C1CCCCC1S | 336.7 |